# Calculated geometry (gas phase, Å, at the energy minimum)

23
C6H11BrClN3O
H -0.409 2.822 -0.222
C 0.423 -2.039 -0.657
H 0.914 -0.394 1.373
H -2.098 -1.114 -0.940
C 1.570 2.229 -0.122
N -0.652 -2.060 0.261
H 2.534 1.073 1.256
H 2.074 3.073 0.341
Cl -3.131 -1.788 1.035
H 1.682 2.296 -1.210
C -1.448 0.276 0.578
N 0.161 2.151 0.279
O 1.373 -1.078 -0.496
Br -0.235 -1.935 -2.631
H -0.261 0.660 -1.183
H -2.298 0.918 0.342
H -1.310 0.277 1.659
N 2.134 0.967 0.338
C -1.765 -1.125 0.099
C 1.056 0.017 0.373
H 0.895 -3.012 -0.690
C -0.189 0.784 -0.093
H -1.022 -2.999 0.310

Structure: Cl[C@H]1C[C@H]2NCN[C@@H]2O[C@H](Br)N1

40
C16H21ClOS
C -1.656 -0.428 1.006
H 1.079 -0.995 -0.662
H -4.737 1.038 2.201
H -0.379 -0.638 2.746
C 0.922 0.050 -0.366
H -2.306 -1.259 1.274
H 3.859 2.420 -1.367
H 6.280 1.920 -1.172
H 2.947 -1.547 -0.036
C -4.179 0.877 1.280
Cl 0.840 1.764 1.757
H 5.333 -2.032 0.166
C 3.661 -0.777 -0.285
C -4.108 -0.653 -0.790
H -2.704 -0.020 -2.276
S -2.413 1.056 1.745
C 5.973 -0.095 -0.490
H -2.955 1.153 -1.007
H -4.423 1.692 0.597
H 7.026 -0.318 -0.398
H -1.325 -1.396 -0.852
H -4.900 -0.306 -1.455
C 0.881 0.077 1.159
H 1.800 -0.332 1.570
H -3.994 -1.722 -0.988
C 5.023 -1.054 -0.174
C -0.387 0.526 -0.958
O 1.952 0.859 -0.901
C -2.832 0.084 -1.196
H -0.073 -1.781 1.445
C 4.203 1.450 -1.038
C 3.250 0.480 -0.720
H -0.573 1.553 -0.636
H -4.241 -1.268 1.304
C -4.579 -0.454 0.664
C -0.305 -0.733 1.663
C 5.552 1.160 -0.925
H -5.670 -0.506 0.682
C -1.543 -0.370 -0.522
H -0.301 0.527 -2.045

Structure: Cl[C@H]1C[C@H]2SCCCC[C@H]2C[C@H]1Oc1ccccc1

40
C16H21ClOS
C -4.792 -3.480 0.566
C -4.251 -1.569 -0.802
H 3.014 3.993 -1.145
H 0.853 3.267 -0.936
S 3.551 0.123 0.393
H -4.482 -0.878 -1.600
C 1.739 0.135 0.299
C 1.532 2.642 -0.351
H 3.894 3.779 1.042
C 1.108 1.193 -0.607
C -3.596 -3.316 1.249
H -0.866 -0.420 0.974
H 3.286 2.313 -1.543
C 2.975 2.981 -0.739
H -0.885 1.377 -1.431
H -6.042 -2.712 -1.005
C -5.115 -2.596 -0.461
H 3.003 1.781 1.991
O -2.285 -0.352 -0.519
C 1.350 -1.282 -0.158
H 2.052 -1.632 -0.915
Cl -0.085 -1.240 -2.518
C -0.930 -0.289 -0.112
C -0.426 1.099 -0.484
C -0.068 -1.378 -0.726
H 4.731 1.514 1.889
H -5.463 -4.286 0.826
C 3.832 1.665 1.292
H 1.435 -1.961 0.693
H 1.392 0.945 -1.633
H 1.343 2.900 0.697
C -3.048 -1.410 -0.114
C 3.984 2.896 0.404
H -0.782 1.805 0.269
H -1.795 -2.181 1.470
H -3.332 -3.993 2.049
C -2.717 -2.284 0.918
H 1.387 0.299 1.323
H 4.991 2.913 -0.015
H -0.491 -2.360 -0.533

Structure: Cl[C@H]1C[C@H]2SCCCC[C@@H]2C[C@H]1Oc1ccccc1

40
C16H21ClOS
C -0.416 0.865 1.033
C -2.093 -1.476 4.489
C -0.226 -1.487 2.971
H 0.785 1.694 -1.276
H -1.293 -1.018 0.614
H -1.695 -2.116 6.498
C -0.276 -0.625 0.735
H 2.258 1.916 -4.799
H -1.017 1.021 1.925
H 0.510 -1.959 -0.722
H -1.057 2.664 0.050
H -1.221 -0.522 -1.785
C -1.021 1.596 -0.158
C 1.342 1.527 -4.346
H 2.367 -0.313 -4.059
H -2.053 1.250 -0.284
H 1.516 -0.544 -0.429
H 0.703 1.190 -5.164
H -3.141 -1.284 4.670
C 0.481 -0.526 -3.065
H 0.418 3.472 -4.358
C 1.695 0.318 -3.476
C 0.593 -1.956 3.999
C -0.184 -0.171 -1.730
H 0.774 -1.577 -3.014
C 0.064 -2.185 5.258
C -1.285 -1.944 5.513
H 2.268 0.633 -2.600
C -0.232 1.328 -1.434
O 0.393 -1.329 1.765
H 0.708 -2.549 6.046
S -0.896 2.315 -2.801
H -0.264 -0.454 -3.858
H 1.332 3.134 -2.895
H -2.233 -0.888 2.437
C 0.665 2.691 -3.638
H 1.637 -2.133 3.785
C -1.575 -1.246 3.214
C 0.485 -0.882 -0.551
Cl 1.183 1.570 1.441

Structure: Cl[C@H]1C[C@@H]2SCCCC[C@H]2C[C@H]1Oc1ccccc1